Distorted molecules, calculated positions (bohr) and forces (hartree/bohr, ±0.00018). Atoms in the order of the SMILES, hydrogens last

COc1cc(Oc2ccccc2)no1

Energy above the relaxed shape: 0.3937 hartree

atom,x (bohr),y (bohr),z (bohr),Fx (hartree/bohr),Fy (hartree/bohr),Fz (hartree/bohr)
C1,-4.095,-3.305,-7.652,-0.0759,0.0090,0.0705
O2,-2.293,-1.320,-7.090,-0.0887,-0.0944,-0.4140
C3,-1.861,-0.902,-5.147,0.1570,0.0992,0.4929
C4,-2.330,-1.986,-2.470,0.0234,0.0556,-0.1191
C5,-0.870,-0.514,-0.925,0.0777,0.0487,-0.2102
O6,-0.731,-0.565,1.305,-0.2391,-0.1876,0.0143
C7,0.483,0.472,2.727,0.3059,0.1753,0.2544
C8,-0.113,2.156,4.686,-0.0353,0.0305,0.0783
C9,1.626,3.512,6.748,0.0300,-0.1299,-0.1539
C10,4.373,2.615,6.252,-0.1304,0.1057,0.0850
C11,5.094,1.289,4.291,0.0068,-0.0637,-0.0365
C12,3.240,-0.016,2.727,0.0019,0.0424,0.0268
N13,0.979,0.921,-1.963,-0.0387,0.0051,-0.0389
O14,0.517,1.090,-4.673,-0.0622,-0.0665,0.0201
H15,-5.828,-2.550,-6.356,0.0260,-0.0147,-0.0401
H16,-3.752,-4.985,-6.389,0.0163,0.0094,-0.0290
H17,-4.763,-3.513,-9.623,0.0220,0.0047,0.0144
H18,-3.866,-3.006,-1.984,-0.0461,-0.0317,0.0128
H19,-2.202,2.167,5.335,0.0295,0.0091,-0.0206
H20,0.570,4.534,8.025,-0.0048,0.0218,0.0335
H21,5.338,3.558,7.702,0.0413,0.0010,0.0087
H22,7.194,0.961,4.495,-0.0260,-0.0099,-0.0249
H23,3.944,-1.390,1.507,0.0094,-0.0191,-0.0245

CO/C(CCO)=N\CC(N)=O

Energy above the relaxed shape: 0.0121 hartree

atom,x (bohr),y (bohr),z (bohr),Fx (hartree/bohr),Fy (hartree/bohr),Fz (hartree/bohr)
C1,0.684,4.871,3.076,-0.0471,-0.0042,0.0031
O2,-0.445,2.410,2.529,0.0183,0.0223,0.0078
C3,0.291,1.204,0.397,-0.0436,-0.0218,0.0260
C4,1.734,2.525,-1.493,0.0393,0.0038,-0.0247
C5,2.270,0.834,-3.784,0.0266,0.0326,-0.0279
O6,0.075,0.196,-5.124,0.0076,0.0037,-0.0036
N7,-0.616,-1.005,0.029,0.0092,-0.0021,0.0005
C8,-2.067,-2.184,2.065,0.0060,-0.0067,-0.0162
C9,-2.515,-5.006,1.594,-0.0005,0.0018,-0.0060
N10,-1.370,-5.963,-0.520,-0.0310,-0.0237,0.0386
O11,-3.833,-6.235,3.033,0.0071,0.0032,-0.0064
H12,2.649,4.790,3.248,0.0307,-0.0050,0.0014
H13,-0.151,5.441,4.894,0.0041,-0.0036,-0.0088
H14,0.132,6.249,1.640,0.0016,-0.0027,0.0017
H15,3.571,3.155,-0.693,-0.0091,-0.0029,-0.0039
H16,0.780,4.196,-2.151,-0.0069,0.0083,-0.0003
H17,3.358,-0.793,-3.196,0.0006,-0.0080,0.0024
H18,3.526,1.922,-5.201,-0.0196,-0.0153,0.0242
H19,-0.874,-0.697,-3.889,-0.0140,-0.0096,0.0075
H20,-1.137,-1.995,3.854,0.0075,-0.0002,0.0111
H21,-3.877,-1.293,2.307,-0.0106,0.0035,-0.0014
H22,-1.630,-7.818,-0.873,0.0027,0.0058,-0.0018
H23,-0.369,-4.856,-1.569,0.0212,0.0208,-0.0232

CC(=O)NN(CC#N)C(=O)O

Energy above the relaxed shape: 0.0099 hartree

atom,x (bohr),y (bohr),z (bohr),Fx (hartree/bohr),Fy (hartree/bohr),Fz (hartree/bohr)
C1,-3.401,-3.290,-1.741,0.0011,-0.0083,-0.0879
C2,-0.986,-1.987,-1.288,0.0078,0.0064,0.0184
O3,1.077,-2.652,-2.027,-0.0025,-0.0008,-0.0028
N4,-1.257,0.116,0.215,0.0038,0.0039,0.0005
N5,0.867,1.323,1.115,-0.0005,0.0017,-0.0014
C6,2.094,3.016,-0.668,0.0004,0.0005,0.0003
C7,0.417,5.138,-1.263,-0.0001,0.0001,0.0000
N8,-0.929,6.787,-1.750,0.0001,-0.0002,0.0000
C9,2.421,0.063,2.793,0.0001,-0.0001,0.0002
O10,4.563,0.677,3.245,0.0003,0.0000,0.0001
O11,1.190,-1.829,3.948,0.0000,-0.0004,0.0001
H12,-3.533,-3.472,-3.988,0.0025,0.0036,0.0461
H13,-3.349,-5.202,-1.153,0.0006,-0.0161,0.0128
H14,-5.077,-2.326,-1.240,-0.0139,0.0100,0.0138
H15,-2.889,0.500,1.107,0.0007,-0.0003,0.0000
H16,2.582,2.012,-2.401,-0.0001,-0.0001,0.0000
H17,3.817,3.705,0.210,-0.0001,0.0000,-0.0001
H18,2.402,-2.566,5.090,0.0000,0.0001,-0.0001

C#Cc1ccc(OC(F)(F)F)[nH]1

Energy above the relaxed shape: 0.0082 hartree

atom,x (bohr),y (bohr),z (bohr),Fx (hartree/bohr),Fy (hartree/bohr),Fz (hartree/bohr)
C1,3.195,-5.652,-3.667,0.0074,-0.0176,-0.0099
C2,2.314,-3.685,-2.935,0.0028,0.0016,-0.0012
C3,1.370,-1.354,-2.039,0.0114,-0.0329,0.0320
C4,0.534,0.671,-3.278,-0.0289,0.0576,-0.0092
C5,-0.360,2.560,-1.462,0.0201,-0.0467,0.0203
C6,0.041,1.416,0.878,0.0130,-0.0105,-0.0281
O7,-0.188,2.275,3.298,-0.0134,0.0041,0.0065
C8,-2.633,2.224,4.215,0.0323,-0.0068,0.0105
F9,-2.502,3.091,6.566,-0.0054,0.0004,-0.0084
F10,-3.514,-0.110,4.268,-0.0048,-0.0067,0.0015
F11,-4.139,3.586,2.840,-0.0144,0.0136,-0.0047
N12,1.119,-0.950,0.546,-0.0139,0.0276,-0.0063
H13,3.975,-7.381,-4.439,-0.0065,0.0131,0.0075
H14,0.399,0.915,-5.294,0.0032,-0.0035,0.0004
H15,-1.116,4.393,-1.681,-0.0050,0.0119,-0.0079
H16,1.567,-2.078,1.998,0.0023,-0.0051,-0.0028